Geometry, calculated (gas phase, Å, at the energy minimum)

**CC(C)(C)[C@@H]1CNN[C@@H](S[C@H]2CO[C@@H]2C#N)C[C@H]1CO, C14H25N3O2S**

Rotational constants (GHz): 0.813, 0.143, 0.140

45
CC(C)(C)[C@@H]1CNN[C@@H](S[C@H]2CO[C@@H]2C#N)C[C@H]1CO
C 3.156 0.329 2.503
C 1.672 0.710 2.551
C 1.551 2.197 2.888
C 1.054 -0.100 3.693
C 0.996 0.371 1.187
C 1.563 1.263 0.074
N 1.351 0.796 -1.311
N 0.251 -0.087 -1.512
C -0.987 0.647 -1.338
S -2.376 -0.429 -1.808
C -1.804 -0.916 -3.432
C -0.848 -2.101 -3.604
O -1.763 -2.732 -4.543
C -2.794 -1.789 -4.227
C -3.400 -1.176 -5.410
N -3.877 -0.663 -6.330
C -1.240 1.187 0.086
C -0.563 0.431 1.245
C -1.192 -0.945 1.497
O -0.833 -1.950 0.554
H 3.276 -0.724 2.241
H 3.722 0.926 1.790
H 3.608 0.482 3.483
H 1.967 2.386 3.878
H 0.510 2.527 2.900
H 2.095 2.819 2.178
H 1.598 0.104 4.616
H 1.121 -1.171 3.498
H 0.010 0.156 3.870
H 1.279 -0.664 0.964
H 1.143 2.264 0.167
H 2.639 1.374 0.188
H 2.165 0.295 -1.635
H 0.263 -0.838 -0.823
H -0.966 1.475 -2.046
H -1.487 -0.034 -3.982
H 0.112 -1.883 -4.059
H -0.722 -2.708 -2.707
H -3.579 -2.237 -3.612
H -0.916 2.227 0.108
H -2.317 1.211 0.277
H -0.836 1.017 2.128
H -2.280 -0.837 1.534
H -0.868 -1.322 2.463
H -1.453 -1.888 -0.183

**CC(C)(C)[C@@H]1CNN[C@H](S[C@@H]2CO[C@@H]2C#N)C[C@H]1CO, C14H25N3O2S**

Rotational constants (GHz): 0.516, 0.187, 0.173

45
CC(C)(C)[C@@H]1CNN[C@H](S[C@@H]2CO[C@@H]2C#N)C[C@H]1CO
C -2.460 2.528 1.146
C -2.347 1.392 0.125
C -3.770 0.987 -0.264
C -1.622 1.922 -1.114
C -1.618 0.175 0.757
C -0.352 0.595 1.509
N 0.424 -0.570 1.958
N 1.543 -0.796 1.048
C 1.129 -1.695 -0.029
S 2.620 -2.083 -0.988
C 3.168 -0.448 -1.453
C 4.439 -0.415 -2.312
O 4.998 0.636 -1.487
C 3.982 0.452 -0.490
C 4.499 -0.202 0.718
N 4.884 -0.711 1.683
C 0.020 -1.081 -0.875
C -1.384 -0.984 -0.246
C -1.889 -2.320 0.303
O -1.291 -2.757 1.507
H -1.492 2.971 1.376
H -2.907 2.174 2.077
H -3.097 3.319 0.749
H -4.330 0.661 0.614
H -3.790 0.178 -0.994
H -4.294 1.837 -0.702
H -0.600 2.229 -0.885
H -1.586 1.181 -1.912
H -2.147 2.796 -1.502
H -2.303 -0.212 1.520
H 0.291 1.235 0.898
H -0.638 1.158 2.396
H 0.861 -0.334 2.840
H 2.250 -1.284 1.591
H 0.805 -2.671 0.343
H 2.359 0.123 -1.896
H 5.038 -1.325 -2.247
H 4.327 -0.104 -3.347
H 3.505 1.388 -0.206
H -0.071 -1.704 -1.766
H 0.337 -0.090 -1.208
H -2.040 -0.796 -1.099
H -1.736 -3.096 -0.454
H -2.970 -2.226 0.456
H -0.746 -2.033 1.864

**CC(C)(C)[C@@H]1CNc2cc3c(nc2C1)NCC3, C14H21N3**

Rotational constants (GHz): 1.346, 0.230, 0.208

38
CC(C)(C)[C@@H]1CNc2cc3c(nc2C1)NCC3
C -1.436 3.899 -0.170
C -0.861 2.770 -1.027
C -1.874 2.454 -2.128
C 0.438 3.253 -1.673
C -0.643 1.516 -0.148
C 0.467 1.677 0.886
N 0.384 0.578 1.837
C 0.420 -0.706 1.265
C 0.781 -1.818 2.048
C 0.778 -3.055 1.458
C 0.402 -3.142 0.110
N 0.053 -2.127 -0.649
C 0.061 -0.906 -0.067
C -0.358 0.243 -0.946
N 0.411 -4.473 -0.312
C 1.258 -5.210 0.633
C 1.062 -4.445 1.956
H -0.747 4.211 0.614
H -1.643 4.772 -0.790
H -2.370 3.591 0.302
H -2.131 3.364 -2.671
H -2.793 2.042 -1.706
H -1.480 1.737 -2.848
H 0.230 4.096 -2.334
H 0.909 2.473 -2.271
H 1.157 3.591 -0.926
H -1.570 1.356 0.415
H 0.363 2.607 1.441
H 1.437 1.692 0.371
H 1.055 0.668 2.585
H 1.052 -1.680 3.088
H 0.430 0.423 -1.683
H -1.236 -0.077 -1.505
H 0.603 -4.603 -1.293
H 0.953 -6.251 0.699
H 2.312 -5.167 0.338
H 1.929 -4.518 2.609
H 0.195 -4.836 2.493

**CC(C)(C)[C@@H]1CO[C@@]2(S[C@H]3CCNCO3)NCC[C@H]12, C14H26N2O2S**

Rotational constants (GHz): 0.613, 0.230, 0.200

45
CC(C)(C)[C@@H]1CO[C@@]2(S[C@H]3CCNCO3)NCC[C@H]12
C 0.714 -2.664 -2.863
C 1.341 -1.419 -2.230
C 2.794 -1.313 -2.695
C 0.583 -0.189 -2.721
C 1.350 -1.627 -0.704
C -0.035 -1.910 -0.031
O -0.040 -1.267 1.267
C 0.687 -0.105 1.053
S -0.322 1.162 0.144
C -1.710 1.195 1.283
C -2.292 2.596 1.393
C -3.538 2.551 2.278
N -4.478 1.510 1.870
C -3.800 0.254 1.725
O -2.700 0.288 0.819
N 1.234 0.557 2.217
C 2.386 1.310 1.623
C 2.717 0.712 0.202
C 1.900 -0.567 0.271
H 0.756 -2.597 -3.951
H -0.333 -2.772 -2.577
H 1.246 -3.567 -2.559
H 3.367 -2.191 -2.394
H 3.277 -0.430 -2.276
H 2.840 -1.236 -3.783
H 1.022 0.734 -2.346
H -0.464 -0.202 -2.423
H 0.626 -0.160 -3.811
H 1.963 -2.521 -0.565
H -0.853 -1.491 -0.619
H -0.218 -2.966 0.147
H -1.330 0.867 2.258
H -2.555 2.949 0.392
H -1.544 3.272 1.807
H -4.050 3.512 2.282
H -3.241 2.336 3.308
H -4.899 1.760 0.984
H -3.437 -0.055 2.711
H -4.480 -0.497 1.334
H 1.595 -0.175 2.822
H 2.109 2.357 1.534
H 3.236 1.236 2.298
H 3.784 0.541 0.075
H 2.381 1.390 -0.580
H 2.409 -1.168 1.033

**CC(C)(C)[C@@H]1CO[C@]2(S[C@H]3CCNCO3)NCC[C@@H]12, C14H26N2O2S**

Rotational constants (GHz): 0.760, 0.193, 0.176

45
CC(C)(C)[C@@H]1CO[C@]2(S[C@H]3CCNCO3)NCC[C@@H]12
C 3.535 1.584 1.559
C 3.278 0.629 0.392
C 3.874 1.236 -0.878
C 3.965 -0.707 0.670
C 1.760 0.488 0.196
C 0.974 0.001 1.456
O -0.025 -0.963 1.035
C -0.141 -0.779 -0.341
S -1.205 0.759 -0.654
C -2.658 0.204 0.235
C -3.625 1.358 0.445
C -4.889 0.837 1.116
N -5.410 -0.258 0.307
C -4.427 -1.313 0.207
O -3.294 -0.849 -0.494
N -0.562 -1.880 -1.137
C -0.021 -1.580 -2.496
C 1.098 -0.506 -2.314
C 1.273 -0.544 -0.807
H 3.040 2.542 1.391
H 4.604 1.770 1.670
H 3.170 1.174 2.502
H 3.431 2.211 -1.088
H 3.702 0.593 -1.741
H 4.951 1.371 -0.767
H 3.535 -1.221 1.529
H 3.905 -1.375 -0.189
H 5.022 -0.536 0.882
H 1.379 1.474 -0.080
H 1.609 -0.513 2.174
H 0.475 0.834 1.953
H -2.325 -0.197 1.199
H -3.150 2.122 1.060
H -3.879 1.790 -0.523
H -5.639 1.623 1.181
H -4.644 0.514 2.140
H -6.268 -0.625 0.697
H -4.835 -2.143 -0.364
H -4.096 -1.673 1.197
H -1.570 -1.960 -1.158
H -0.805 -1.204 -3.154
H 0.379 -2.497 -2.926
H 1.998 -0.768 -2.864
H 0.757 0.471 -2.657
H 1.753 -1.496 -0.560

**CC(C)(C)[C@@H]1CO[C@]23CC[C@@]2(OC(F)(F)F)CC[C@@H](CCO)[C@@H]3C1, C18H29F3O3**

Rotational constants (GHz): 0.295, 0.167, 0.124

53
CC(C)(C)[C@@H]1CO[C@]23CC[C@@]2(OC(F)(F)F)CC[C@@H](CCO)[C@@H]3C1
C -0.945 -3.043 2.385
C -0.797 -1.631 2.953
C -2.026 -1.298 3.801
C 0.430 -1.593 3.864
C -0.638 -0.572 1.838
C -1.940 -0.314 1.072
O -1.709 0.224 -0.228
C -0.616 1.114 -0.262
C -0.917 2.412 0.543
C -1.498 3.037 -0.746
C -0.715 1.983 -1.540
O -1.404 1.294 -2.597
C -1.647 1.951 -3.730
F -2.617 1.327 -4.381
F -2.021 3.222 -3.536
F -0.585 1.994 -4.553
C 0.682 2.422 -1.936
C 1.578 1.230 -2.283
C 1.255 -0.027 -1.456
C 2.477 -0.939 -1.366
C 2.986 -1.391 -2.723
O 4.120 -2.239 -2.618
C 0.699 0.345 -0.075
C 0.434 -0.887 0.799
H -0.046 -3.355 1.853
H -1.111 -3.750 3.199
H -1.790 -3.123 1.701
H -2.952 -1.400 3.235
H -1.971 -0.276 4.183
H -2.087 -1.972 4.657
H 0.319 -2.313 4.675
H 1.345 -1.841 3.325
H 0.554 -0.603 4.307
H -0.350 0.358 2.343
H -2.474 -1.247 0.894
H -2.601 0.350 1.635
H -0.010 2.905 0.888
H -1.602 2.298 1.379
H -2.567 2.859 -0.824
H -1.275 4.079 -0.963
H 0.642 3.142 -2.752
H 1.093 2.954 -1.076
H 2.619 1.515 -2.112
H 1.486 1.000 -3.343
H 0.453 -0.577 -1.964
H 2.234 -1.831 -0.783
H 3.286 -0.422 -0.840
H 2.180 -1.886 -3.275
H 3.318 -0.543 -3.319
H 3.862 -3.018 -2.121
H 1.418 0.995 0.438
H 0.084 -1.704 0.163
H 1.359 -1.216 1.272